## Computed bond dissociation enthalpies (isolated molecules, 298.15 K, machine-learned potential, ±0.5 kcal/mol)

### CC(=O)c1ncc[nH]1

bond: radicals formed, bond dissociation enthalpy (kcal/mol)
C-C: [CH3] + O=[C]c1ncc[nH]1, 90.5
C-C: C[C]=O + [c]1ncc[nH]1, 106.9
C-H: [CH2]C(=O)c1ncc[nH]1 + [H], 95.7
C-H: CC(=O)c1n[c]c[nH]1 + [H], 117.6
C-H: CC(=O)c1nc[c][nH]1 + [H], 120.4
N-H: CC(=O)C1=NC=C[N]1 + [H], 102.9

### CC(C)(C)c1c[nH]c(Br)n1

C-C: [CH3] + C[C](C)c1c[nH]c(Br)n1, 77.4
C-C: C[C](C)C + Brc1n[c]c[nH]1, 107.7
C-Br: CC(C)(C)c1c[nH][c]n1 + [Br], 83.8
C-H: [CH2]C(C)(C)c1c[nH]c(Br)n1 + [H], 102.7
C-H: CC(C)(C)c1[c][nH]c(Br)n1 + [H], 120.2
N-H: CC(C)(C)C1=C[N]C(Br)=N1 + [H], 91.1

### CC(C)(C)c1c[nH]c(C#N)n1

C-C: [CH3] + C[C](C)c1c[nH]c(C#N)n1, 78.0
C-C: C[C](C)C + N#Cc1n[c]c[nH]1, 108.0
C-C: CC(C)(C)c1c[nH][c]n1 + [C]#N, 134.9
C-H: [CH2]C(C)(C)c1c[nH]c(C#N)n1 + [H], 102.7
C-H: CC(C)(C)c1[c][nH]c(C#N)n1 + [H], 120.5
N-H: CC(C)(C)C1=C[N]C(C#N)=N1 + [H], 94.2

### CC(C)(C)c1c[nH]c(C(=O)O)n1

C-C: [CH3] + C[C](C)c1c[nH]c(C(=O)O)n1, 77.9
C-C: C[C](C)C + O=C(O)c1n[c]c[nH]1, 107.9
C-C: CC(C)(C)c1c[nH][c]n1 + O=[C]O, 113.1
C-O: CC(C)(C)c1c[nH]c([C]=O)n1 + [OH], 112.3
C-H: [CH2]C(C)(C)c1c[nH]c(C(=O)O)n1 + [H], 102.8
C-H: CC(C)(C)c1[c][nH]c(C(=O)O)n1 + [H], 120.6
N-H: CC(C)(C)C1=C[N]C(C(=O)O)=N1 + [H], 100.5
O-H: CC(C)(C)c1c[nH]c(C([O])=O)n1 + [H], 113.5